**Calculated conformers (gas phase, atoms numbered as in the SMILES, hydrogens last, from a machine-learned potential, ±0.004 eV)**

CS(=O)(=O)[C@H]1CC[C@@H](C2CCC2)C1:

| conformer | shape | relative energy (eV) |
| --- | --- | --- |
| 1 | C1-S2-C5-C6 -179°; C7-C8-C9-C10 -174° | 0.000 |
| 2 | C1-S2-C5-C6 61°; C7-C8-C9-C10 -69° | 0.005 |
| 3 | C1-S2-C5-C6 68°; C7-C8-C9-C10 -69° | 0.008 |
| 4 | C1-S2-C5-C6 -179°; C7-C8-C9-C10 58° | 0.039 |
| 5 | C1-S2-C5-C6 178°; C7-C8-C9-C10 59° | 0.039 |

C[Si](C)(C)[C@H]1CN1c1ccco1:

| conformer | shape | relative energy (eV) |
| --- | --- | --- |
| 1 | C1-Si2-C5-C6 -155°; C6-N7-C8-C9 -45° | 0.000 |
| 2 | C1-Si2-C5-C6 104°; C6-N7-C8-C9 147° | 0.013 |
| 3 | C1-Si2-C5-C6 9°; C6-N7-C8-C9 -167° | 0.069 |

C=CCC(=O)COC:

| conformer | shape | relative energy (eV) |
| --- | --- | --- |
| 1 | C1-C2-C3-C4 -129°; C2-C3-C4-O5 -3°; C3-C4-C6-O7 -2°; C4-C6-O7-C8 180° | 0.000 |
| 2 | C1-C2-C3-C4 -110°; C2-C3-C4-O5 116°; C3-C4-C6-O7 -25°; C4-C6-O7-C8 177° | 0.003 |
| 3 | C1-C2-C3-C4 109°; C2-C3-C4-O5 98°; C3-C4-C6-O7 -25°; C4-C6-O7-C8 178° | 0.006 |
| 4 | C1-C2-C3-C4 -116°; C2-C3-C4-O5 -81°; C3-C4-C6-O7 -175°; C4-C6-O7-C8 73° | 0.031 |
| 5 | C1-C2-C3-C4 -117°; C2-C3-C4-O5 -88°; C3-C4-C6-O7 -171°; C4-C6-O7-C8 -76° | 0.040 |

O=CCNC(=O)NCC=O:

| conformer | shape | relative energy (eV) |
| --- | --- | --- |
| 1 | O1-C2-C3-N4 3°; C2-C3-N4-C5 -155°; C3-N4-C5-O6 -10°; N4-C5-N7-C8 170°; C5-N7-C8-C9 -155° | 0.000 |
| 2 | O1-C2-C3-N4 -152°; C2-C3-N4-C5 -77°; C3-N4-C5-O6 -7°; N4-C5-N7-C8 171°; C5-N7-C8-C9 -157° | 0.093 |
| 3 | O1-C2-C3-N4 -2°; C2-C3-N4-C5 164°; C3-N4-C5-O6 -167°; N4-C5-N7-C8 169°; C5-N7-C8-C9 -155° | 0.099 |